Geometry and vibrations of CP(C)[C@]12COCC[C@@]1(C#N)CCCO2, C11H18NO2P (calculated, isolated molecules, Å, at the energy minimum):

33
CP(C)[C@]12COCC[C@@]1(C#N)CCCO2
C 1.7653 -1.3666 2.0608
P 0.5093 -0.0336 1.8896
C -0.8536 -0.8196 2.8394
C -0.1891 -0.2715 0.1264
C -0.1548 -1.7316 -0.3122
O -0.6506 -1.9407 -1.6168
C 0.1513 -1.2693 -2.5676
C 0.0927 0.2276 -2.3402
C 0.5632 0.6084 -0.9220
C 2.0067 0.3493 -0.8350
N 3.1451 0.1448 -0.7871
C 0.3247 2.1060 -0.6494
C -1.1638 2.4102 -0.5401
C -1.8136 1.4663 0.4514
O -1.5605 0.1035 0.1226
H 1.3614 -2.3666 1.9086
H 2.1417 -1.2996 3.0820
H 2.6014 -1.1979 1.3862
H -0.5274 -0.8844 3.8776
H -1.7516 -0.2082 2.8012
H -1.0957 -1.8213 2.4865
H -0.7828 -2.3214 0.3517
H 0.8758 -2.0963 -0.2525
H 1.1861 -1.6299 -2.5075
H -0.2469 -1.5264 -3.5462
H 0.7073 0.7530 -3.0735
H -0.9397 0.5500 -2.4584
H 0.8223 2.3763 0.2826
H 0.7864 2.6849 -1.4505
H -1.3049 3.4388 -0.2053
H -1.6542 2.3161 -1.5088
H -1.4544 1.6862 1.4621
H -2.8971 1.5634 0.4445

Frequencies (harmonic, cm-1): 73, 102, 123, 149, 162, 172, 177, 192, 218, 242, 246, 268, 300, 321, 331, 361, 378, 380, 420, 439, 495, 531, 554, 565, 608, 665, 691, 726, 776, 837, 847, 869, 888, 895, 900, 920, 928, 972, 988, 994, 1006, 1047, 1060, 1092, 1122, 1125, 1162, 1174, 1192, 1197, 1246, 1266, 1276, 1312, 1321, 1331, 1338, 1352, 1373, 1380, 1392, 1396, 1418, 1426, 1466, 1468, 1473, 1479, 1485, 1489, 1492, 1497, 1511, 1512, 2277, 2990, 3013, 3021, 3036, 3039, 3048, 3053, 3057, 3092, 3104, 3112, 3113, 3116, 3118, 3125, 3127, 3145, 3148
Zero-point energy: 176.3 kcal/mol
Entropy at 298.15 K (vibrations below 60 cm^-1 counted as 60): 498.7 J/(mol K)
Rotational constants (GHz): 0.678, 0.570, 0.501